Computed geometry (isolated molecules, Å, at the energy minimum)

CC[C@H]1C=C1c1ccc([N+](=O)[O-])cc1, C11H11NO2

Rotational constants (GHz): 1.960, 0.304, 0.284

25
C11H11NO2
C -2.6540 -1.1467 -1.4338
C -2.7586 0.3601 -1.6058
C -2.2514 1.1494 -0.4121
C -2.3616 0.6273 0.9971
C -1.1653 0.6264 0.4825
C 0.2449 0.3403 0.5793
C 1.0787 0.5927 -0.5135
C 2.4381 0.3243 -0.4417
C 2.9458 -0.1963 0.7377
N 4.3840 -0.4742 0.8250
O 4.8109 -0.9261 1.8775
O 5.0677 -0.2350 -0.1596
C 2.1454 -0.4602 1.8419
C 0.7907 -0.1898 1.7553
H -3.2413 -1.4871 -0.5811
H -1.6219 -1.4545 -1.2626
H -3.0168 -1.6628 -2.3207
H -3.7984 0.6388 -1.7929
H -2.1973 0.6693 -2.4914
H -2.3108 2.2280 -0.5497
H -3.0147 0.4130 1.8225
H 0.6520 1.0017 -1.4183
H 3.1005 0.5124 -1.2713
H 2.5893 -0.8660 2.7368
H 0.1441 -0.3850 2.5989

C=C(C)C[C@](N)(C#N)c1ccc(C#N)cc1, C13H13N3

Rotational constants (GHz): 1.272, 0.264, 0.246

29
C13H13N3
C -0.3000 3.4281 -1.0882
C 0.4714 2.3649 -1.3365
C 1.8087 2.4892 -2.0065
C -0.0046 0.9806 -0.9760
C 0.4261 0.4875 0.4307
N -0.0918 1.4153 1.4239
C 1.9052 0.3934 0.4985
N 3.0585 0.3416 0.5780
C -0.1744 -0.8973 0.6476
C -1.4966 -0.9991 1.0801
C -2.0949 -2.2420 1.2186
C -1.3711 -3.3982 0.9216
C -1.9874 -4.6851 1.0695
N -2.4877 -5.7224 1.1919
C -0.0493 -3.3032 0.4877
C 0.5429 -2.0549 0.3535
H 0.0263 4.4269 -1.3434
H -1.2768 3.3199 -0.6361
H 2.0383 3.5301 -2.2225
H 1.8096 1.9335 -2.9459
H 2.6084 2.0775 -1.3920
H -1.0939 0.9505 -0.9688
H 0.3487 0.2524 -1.7080
H 0.2263 2.3529 1.2110
H 0.2409 1.1697 2.3478
H -2.0459 -0.0993 1.3140
H -3.1175 -2.3234 1.5570
H 0.5081 -4.2006 0.2642
H 1.5723 -1.9887 0.0284

N#Cc1ccc([C@H](N)Cc2ccco2)cc1, C13H12N2O

Rotational constants (GHz): 2.081, 0.202, 0.194

28
C13H12N2O
N 5.0820 3.6484 1.8987
C 4.2332 2.9816 1.4785
C 3.1801 2.1598 0.9561
C 3.2912 0.7697 1.0034
C 2.2694 -0.0152 0.4886
C 1.1339 0.5667 -0.0728
C 0.0094 -0.3051 -0.5756
N -0.6111 0.2913 -1.7526
C -1.0621 -0.4483 0.5183
C -2.1621 -1.3575 0.1144
C -3.4328 -1.1544 -0.3186
C -3.9770 -2.4488 -0.6078
C -2.9932 -3.3361 -0.3316
O -1.8764 -2.6925 0.1070
C 1.0331 1.9577 -0.1160
C 2.0476 2.7535 0.3945
H 4.1722 0.3171 1.4343
H 2.3558 -1.0935 0.5203
H 0.4196 -1.3041 -0.7665
H 0.0419 0.3099 -2.5251
H -1.4055 -0.2677 -2.0393
H -1.4766 0.5385 0.7245
H -0.5923 -0.8188 1.4303
H -3.9199 -0.1995 -0.4106
H -4.9639 -2.6827 -0.9644
H -2.9285 -4.4068 -0.3828
H 0.1586 2.4060 -0.5650
H 1.9733 3.8306 0.3597

COc1ccc(C(N)=O)c2c1CSCC2, C11H13NO2S

Rotational constants (GHz): 0.627, 0.495, 0.287

28
C11H13NO2S
C -1.7929 -2.3344 -2.6426
O -0.5823 -1.8524 -2.0903
C -0.6728 -0.8892 -1.1360
C -1.8766 -0.3805 -0.6750
C -1.8515 0.5931 0.3167
C -0.6523 1.0563 0.8372
C -0.6896 2.1431 1.8634
N -1.6959 2.0333 2.7840
O 0.0800 3.0858 1.8694
C 0.5772 0.5430 0.3675
C 0.5617 -0.4294 -0.6331
C 1.7914 -1.0696 -1.2313
S 3.3232 -0.1642 -0.9840
C 3.0600 0.1361 0.7691
C 1.8655 1.0433 0.9841
H -2.3456 -1.5338 -3.1361
H -2.4205 -2.7923 -1.8768
H -1.5078 -3.0829 -3.3736
H -2.8204 -0.7171 -1.0733
H -2.7836 1.0141 0.6671
H -2.1347 1.1466 2.9440
H -1.6880 2.7023 3.5332
H 1.6589 -1.1605 -2.3074
H 1.9034 -2.0856 -0.8454
H 3.9641 0.6033 1.1545
H 2.9333 -0.8237 1.2741
H 2.0846 2.0334 0.5855
H 1.7110 1.1819 2.0551

CO/C=C/C=O, C4H6O2

Rotational constants (GHz): 13.952, 1.619, 1.464

12
C4H6O2
C -1.2709 -0.7291 1.3606
O -1.5787 0.0026 0.1802
C -0.5365 0.3748 -0.5648
C 0.7694 0.1499 -0.3390
C 1.7298 0.6644 -1.3047
O 2.9322 0.5348 -1.2130
H -2.2201 -0.9418 1.8374
H -0.7610 -1.6586 1.1088
H -0.6435 -0.1344 2.0240
H -0.8601 0.9208 -1.4417
H 1.1507 -0.3862 0.5162
H 1.2886 1.2031 -2.1640

C1=CC(c2ccncc2)C=CN1, C10H10N2

Rotational constants (GHz): 2.356, 0.595, 0.570

22
C10H10N2
C -0.3864 -1.7131 -1.9156
C 0.3717 -1.6341 -0.8163
C 0.9878 -0.3392 -0.3463
C 0.2926 0.1792 0.8994
C -1.0622 0.5031 0.8795
C -1.6603 0.9784 2.0371
N -1.0134 1.1514 3.1959
C 0.2824 0.8378 3.2068
C 0.9712 0.3539 2.0987
C 0.9265 0.6753 -1.4620
C 0.1480 0.5157 -2.5380
N -0.6358 -0.6153 -2.7299
H -0.8538 -2.6361 -2.2242
H 0.5132 -2.5215 -0.2169
H 2.0327 -0.5135 -0.0714
H -1.6407 0.3869 -0.0277
H -2.7116 1.2360 2.0411
H 0.7980 0.9806 4.1481
H 2.0248 0.1192 2.1764
H 1.4983 1.5864 -1.3632
H 0.0796 1.2653 -3.3120
H -0.9628 -0.7965 -3.6597